# Tautomeric equilibria, calculated (gas phase, 298.15 K, machine-learned potential, ±1.7 kJ/mol)

tautomer A       tautomer B       ΔH (A to B) (kJ/mol)  ΔG (A to B) (kJ/mol)  B at equilibrium (%)
C#CCNC(O)=CSC    C#CCNC(=O)CSC    -81                   -82                   >99
C#CCN=C(O)CSC    C#CCNC(=O)CSC    -57                   -59                   >99
C=C(C)CC(O)=NCN  C=C(C)CC(=O)NCN  -57                   -59                   >99
C=C(C)C=C(O)NCN  C=C(C)CC(=O)NCN  -88                   -90                   >99
C=C(C)CN=C(C)O   C=C(C)CNC(C)=O   -55                   -57                   >99
C=C(C)CNC(=C)O   C=C(C)CNC(C)=O   -104                  -107                  >99
C=CCC(O)=NCC     C=CCC(=O)NCC     -59                   -60                   >99
C=CC=C(O)NCC     C=CCC(=O)NCC     -80                   -81                   >99
C=CC=C(O)NCCC    C=CCC(=O)NCCC    -83                   -85                   >99
C=CCC(O)=NCCC    C=CCC(=O)NCCC    -59                   -61                   >99
C=CC=C(O)NCCN    C=CCC(=O)NCCN    -73                   -78                   >99
C=CCC(O)=NCCN    C=CCC(=O)NCCN    -49                   -53                   >99